Proton affinities, calculated (isolated molecules, 298.15 K, ±0.4 kcal/mol)

C=CC(=O)CF

{"ion_formed": "C=CC(=[OH+])CF", "atom": "O", "proton_affinity_kcal_per_mol": 194.9}

N#CC=CCl

{"ion_formed": "[NH+]#CC=CCl", "atom": "N", "proton_affinity_kcal_per_mol": 186.9}